## Conformers (computed, gas phase, atoms numbered as in the SMILES, hydrogens last, ±0.4 kJ/mol)

### CCN(C(=O)N[C@@H]1CCCC[C@@H]2CC[C@]21C)c1ccccc1

conformer: shape, energy above the lowest (kJ/mol)
- 1: C1-C2-N3-C4 83°; C2-N3-C4-O5 4°; N3-C4-N6-C7 -168°; C4-N6-C7-C8 -166°; C2-N3-C17-C18 106°, 0.0
- 2: C1-C2-N3-C4 87°; C2-N3-C4-O5 1°; N3-C4-N6-C7 168°; C4-N6-C7-C8 -74°; C2-N3-C17-C18 105°, 2.7
- 3: C1-C2-N3-C4 83°; C2-N3-C4-O5 1°; N3-C4-N6-C7 168°; C4-N6-C7-C8 52°; C2-N3-C17-C18 104°, 3.8
- 4: C1-C2-N3-C4 70°; C2-N3-C4-O5 -168°; N3-C4-N6-C7 174°; C4-N6-C7-C8 -81°; C2-N3-C17-C18 36°, 7.7
- 5: C1-C2-N3-C4 79°; C2-N3-C4-O5 8°; N3-C4-N6-C7 42°; C4-N6-C7-C8 -172°; C2-N3-C17-C18 56°, 13.4

### CCN(C(=O)N[C@@H]1CCCC[C@H]2CC[C@@]21C)c1ccccc1

- 1: C1-C2-N3-C4 -86°; C2-N3-C4-O5 -3°; N3-C4-N6-C7 168°; C4-N6-C7-C8 -77°; C2-N3-C17-C18 -104°, 0.0
- 2: C1-C2-N3-C4 90°; C2-N3-C4-O5 2°; N3-C4-N6-C7 176°; C4-N6-C7-C8 -78°; C2-N3-C17-C18 106°, 1.1
- 3: C1-C2-N3-C4 87°; C2-N3-C4-O5 2°; N3-C4-N6-C7 168°; C4-N6-C7-C8 -86°; C2-N3-C17-C18 102°, 8.4
- 4: C1-C2-N3-C4 128°; C2-N3-C4-O5 -9°; N3-C4-N6-C7 168°; C4-N6-C7-C8 -79°; C2-N3-C17-C18 104°, 9.5
- 5: C1-C2-N3-C4 75°; C2-N3-C4-O5 9°; N3-C4-N6-C7 37°; C4-N6-C7-C8 -155°; C2-N3-C17-C18 58°, 14.7

### CCN(C(=O)Nc1sncc1Cl)[C@@H]1C[C@@H]2CCC[C@@H]2N1

- 1: C1-C2-N3-C4 101°; C2-N3-C4-O5 -1°; N3-C4-N6-C7 175°; C4-N6-C7-S8 7°; C2-N3-C13-C14 -97°; hydrogen bond N6-H···N20 1.92 Å, 0.0
- 2: C1-C2-N3-C4 86°; C2-N3-C4-O5 -8°; N3-C4-N6-C7 179°; C4-N6-C7-S8 1°; C2-N3-C13-C14 49°, 19.8
- 3: C1-C2-N3-C4 89°; C2-N3-C4-O5 168°; N3-C4-N6-C7 -180°; C4-N6-C7-S8 -1°; C2-N3-C13-C14 54°, 20.2
- 4: C1-C2-N3-C4 -81°; C2-N3-C4-O5 -177°; N3-C4-N6-C7 -179°; C4-N6-C7-S8 0°; C2-N3-C13-C14 68°, 21.4
- 5: C1-C2-N3-C4 -98°; C2-N3-C4-O5 -165°; N3-C4-N6-C7 -179°; C4-N6-C7-S8 1°; C2-N3-C13-C14 -131°; hydrogen bond N20-H···O5 2.24 Å, 29.2